Calculated enthalpies of isomers of C11H19NS (isolated molecules, 298.15 K, ±0.01 eV):

isomer: ΔH relative to the lowest isomer listed (eV)
C1CS[C@]23CNCC[C@@H]2CC[C@H]3C1: 0.845
C1CS[C@]23CNCC[C@H]2CC[C@H]3C1: 0.037
C1CS[C@]23CNCC[C@@H]2CC[C@@H]3C1: 0.026
C1CS[C@]23CNCC[C@H]2CC[C@@H]3C1: 0.000